Acidities (calculated, isolated molecules, 298.15 K, ±0.6 kcal/mol)

Cc1nc2ccc(-c3ccccc3)cc2[nH]1:

ion formed: atom | deprotonation enthalpy (kcal/mol)
- Cc1nc2ccc(-c3ccccc3)cc2[n-]1: N | 338.6

Cc1nc2ccc(C#N)cc2[nH]1:

- Cc1nc2ccc(C#N)cc2[n-]1: N | 329.4